Conformers of NC(=O)c1c[nH]c2cc(C3CC3)ccc12 (computed, isolated molecules, atoms numbered as in the SMILES, hydrogens last, ±0.1 kcal/mol):

conformer: shape, energy above the lowest (kcal/mol)
- 1: H16-N1-C2-O3 -11°; N1-C2-C4-C5 13°; C8-C9-C10-C11 143°, 0.00
- 2: H16-N1-C2-O3 -157°; N1-C2-C4-C5 -164°; C8-C9-C10-C11 56°, 0.38
- 3: H16-N1-C2-O3 -155°; N1-C2-C4-C5 14°; C8-C9-C10-C11 -39°, 0.75